Reaction enthalpies from bond strengths (computed, isolated molecules, 298.15 K, bond dissociation enthalpies in kJ/mol, from a machine-learned potential, ±2 kJ/mol)

CC(C)CCCCCO + ClCl -> CC(C)CC(Cl)CCCO + Cl; broken C-H in CC(C)CCCCCO 412.1, Cl-Cl in ClCl 242.0; formed C-Cl in CC(C)CC(Cl)CCCO 352.5, H-Cl in Cl 431.1; ΔH 654.1 - 783.6 = -129.5 kJ/mol

CC(C)CCCCS + OO -> CC(C)CCC(O)CS + O; broken C-H in CC(C)CCCCS 409.1, O-O in OO 209.5; formed C-O in CC(C)CCC(O)CS 400.1, H-O in O 496.4; ΔH 618.6 - 896.5 = -277.9 kJ/mol

CC(C)CCCC[N+](=O)[O-] + N -> CC(C)CCN + CC[N+](=O)[O-]; broken C-C in CC(C)CCCC[N+](=O)[O-] 380.2, N-H in N 448.6; formed C-N in CC(C)CCN 356.2, C-H in CC[N+](=O)[O-] 430.7; ΔH 828.8 - 786.9 = 41.9 kJ/mol

CCCCC(=O)OO + BrBr -> Br + CCC(Br)CC(=O)OO; broken H-C in CCCCC(=O)OO 419.5, Br-Br in BrBr 192.5; formed H-Br in Br 364.7, C-Br in CCC(Br)CC(=O)OO 298.1; ΔH 612.0 - 662.8 = -50.8 kJ/mol

CCCCCCBr + F -> CF + CCCCCBr; broken C-C in CCCCCCBr 374.3, F-H in F 570.3; formed C-F in CF 461.5, C-H in CCCCCBr 424.6; ΔH 944.6 - 886.1 = 58.5 kJ/mol

CCCCCCC1CC1 + BrBr -> CCCCCCBr + BrC1CC1; broken C-C in CCCCCCC1CC1 408.6, Br-Br in BrBr 192.5; formed C-Br in CCCCCCBr 298.8, C-Br in BrC1CC1 324.3; ΔH 601.1 - 623.1 = -22.0 kJ/mol